# Reaction enthalpies from bond strengths, computed (isolated molecules, 298.15 K, bond dissociation enthalpies in kJ/mol, ±2 kJ/mol)

CC(C)CNC(=O)OCBr + hydrogen chloride, Cl → O=C(NCCl)OCBr + propane, CCC: ΔH 38.0 kJ/mol
  broken: C-C in CC(C)CNC(=O)OCBr 348.2, Cl-H in hydrogen chloride, Cl 431.1
  formed: C-Cl in O=C(NCCl)OCBr 329.5, C-H in propane, CCC 411.8

NCc1ccc(Br)cn1 + methane, C → ethylamine, CCN + 3-bromopyridine, Brc1cccnc1: ΔH 30.0 kJ/mol
  broken: C-C in NCc1ccc(Br)cn1 389.6, C-H in methane, C 438.0
  formed: C-C in ethylamine, CCN 345.1, C-H in 3-bromopyridine, Brc1cccnc1 452.5